Tautomers, computed (isolated molecules, 298.15 K, machine-learned potential, ±0.6 kcal/mol)

{"tautomer_a": "S=C(Cc1ccc(Cl)cc1)OCCl", "tautomer_b": "SC(=Cc1ccc(Cl)cc1)OCCl", "delta_h_a_to_b_kcal_per_mol": 10.6, "delta_g_a_to_b_kcal_per_mol": 10.2, "b_at_equilibrium": "<1"}